Distorted molecules, calculated positions (Å), relaxed positions (Å), forces (eV/Å, ±0.009) and work on the way back, half of force times distance (eV). Atoms in the order of the SMILES, hydrogens last

**C=C(C)/C=C\N(C)Cc1ccco1**

atom x y z x0 y0 z0 Fx Fy Fz work
C1 1.677 1.999 -0.740 1.595 2.007 -0.777 -1.410 6.574 -1.030 0.103
C2 1.452 0.875 -1.282 1.454 0.779 -1.300 -0.607 -7.957 -1.357 0.394
C3 1.020 0.528 -2.792 1.108 0.583 -2.748 3.426 0.114 1.408 0.185
C4 1.758 -0.459 -0.521 1.710 -0.448 -0.544 0.870 -0.767 0.018 -0.025
C5 1.544 -0.821 0.840 1.438 -0.772 0.738 0.430 2.238 -6.442 0.361
N6 0.793 -0.227 1.723 0.725 -0.095 1.713 -3.807 5.682 -0.028 0.505
C7 0.502 -0.815 2.948 0.542 -0.828 2.957 4.423 -0.083 3.610 0.105
C8 -0.426 0.665 1.223 -0.419 0.724 1.335 3.220 4.435 6.393 0.500
C9 -1.375 0.057 0.482 -1.397 0.037 0.449 -5.816 -3.537 -5.347 0.188
C10 -1.994 0.275 -0.797 -1.919 0.345 -0.764 5.544 5.040 2.946 0.433
C11 -2.728 -0.779 -1.079 -2.816 -0.721 -1.103 -5.162 -1.693 -4.683 0.234
C12 -2.747 -1.652 -0.085 -2.763 -1.594 -0.070 0.960 0.936 1.883 0.034
O13 -1.994 -1.122 0.903 -1.908 -1.149 0.891 1.803 -0.323 1.376 0.074
H14 1.865 2.300 0.273 1.917 2.147 0.245 0.553 -0.599 0.240 0.057
H15 1.333 2.899 -1.408 1.431 2.890 -1.379 0.940 -1.297 1.282 0.070
H16 0.986 1.520 -3.281 0.982 1.534 -3.260 -0.168 -0.877 -0.402 -0.010
H17 1.942 -0.156 -3.157 1.898 0.023 -3.252 -2.001 1.840 0.376 0.191
H18 0.151 -0.117 -2.917 0.191 0.001 -2.848 -0.144 0.478 0.404 0.039
H19 2.354 -1.256 -1.208 2.221 -1.228 -1.098 -1.535 1.861 1.943 0.235
H20 1.783 -1.764 1.063 1.827 -1.722 1.087 1.511 -3.507 0.999 -0.028
H21 1.515 -1.388 3.207 1.480 -1.303 3.234 -2.124 0.974 -0.053 0.078
H22 -0.193 -1.535 2.766 -0.238 -1.591 2.882 -2.536 -2.080 0.482 0.143
H23 0.302 -0.127 3.890 0.274 -0.130 3.748 0.167 -1.145 -2.343 0.166
H24 -0.985 1.154 2.331 -0.905 1.030 2.262 1.737 -1.716 -2.779 0.272
H25 -0.115 1.667 0.770 -0.096 1.624 0.815 -0.130 -1.792 0.315 0.044
H26 -1.701 1.209 -1.339 -1.677 1.216 -1.348 -0.693 -1.296 0.123 -0.013
H27 -3.483 -0.761 -1.908 -3.410 -0.825 -1.993 1.161 -0.509 0.619 0.032
H28 -3.260 -2.524 0.173 -3.246 -2.533 0.129 -0.614 -0.994 0.048 -0.001

Sum of the work: 4.364 eV. Energy above the relaxed shape: 4.570 eV

**FC(F)[C@@H]1N[C@H]1F**

atom x y z x0 y0 z0 Fx Fy Fz work
F1 1.321 0.329 -1.182 1.345 0.323 -1.207 -0.024 0.737 -0.907 0.009
C2 0.823 -0.804 -0.676 0.834 -0.798 -0.629 -0.267 0.501 4.129 0.097
F3 0.388 -1.603 -1.595 0.419 -1.607 -1.635 -0.758 -1.056 -2.080 0.032
C4 -0.333 -0.466 0.333 -0.323 -0.442 0.248 2.773 2.250 -4.546 0.234
N5 -1.335 0.535 -0.173 -1.273 0.603 -0.176 0.594 0.602 0.693 0.038
C6 -0.386 0.856 0.864 -0.371 0.875 0.895 0.337 1.161 0.603 0.023
F7 -0.920 1.030 2.072 -0.943 0.981 2.119 -0.447 0.149 1.223 0.030
H8 1.646 -1.278 -0.151 1.639 -1.303 -0.099 0.166 -0.246 0.092 0.005
H9 -0.795 -1.244 0.736 -0.787 -1.281 0.747 -1.640 -3.128 1.964 0.062
H10 -0.969 1.077 -0.938 -0.966 1.058 -1.029 -0.079 -0.334 -0.900 0.044
H11 0.428 1.594 0.720 0.427 1.591 0.765 -0.655 -0.635 -0.270 -0.005

Sum of the work: 0.569 eV. Energy above the relaxed shape: 0.560 eV

**CNC(=S)NP(C)C**

atom x y z x0 y0 z0 Fx Fy Fz work
C1 2.766 1.829 -0.528 2.766 1.829 -0.528 0.049 -0.007 -0.018 0.000
N2 1.622 0.972 -0.316 1.622 0.972 -0.316 0.003 -0.027 -0.002 0.000
C3 0.487 1.404 0.251 0.487 1.404 0.251 0.010 0.050 -0.057 0.000
S4 0.267 2.964 0.787 0.267 2.964 0.787 0.000 -0.036 0.005 0.000
N5 -0.519 0.474 0.377 -0.519 0.474 0.377 -0.267 -0.098 -0.114 0.000
P6 -0.489 -1.153 -0.157 -0.489 -1.153 -0.157 0.624 -0.498 1.257 0.000
C7 -1.066 -2.008 1.351 -1.066 -2.008 1.351 0.855 -0.049 0.797 0.000
C8 -2.065 -1.392 -0.866 -2.029 -1.215 -1.139 1.409 4.129 -6.013 1.212
H9 3.542 1.240 -1.011 3.542 1.240 -1.011 -0.023 0.013 0.016 0.000
H10 2.503 2.676 -1.159 2.503 2.676 -1.159 -0.009 -0.002 -0.004 0.000
H11 3.138 2.219 0.418 3.138 2.219 0.418 -0.006 -0.008 0.002 0.000
H12 1.663 0.011 -0.616 1.663 0.011 -0.616 0.017 0.028 -0.015 0.000
H13 -1.339 0.875 0.812 -1.339 0.875 0.812 0.036 -0.021 0.019 0.000
H14 -1.263 -3.054 1.113 -1.263 -3.054 1.113 0.017 0.031 -0.044 0.000
H15 -0.289 -1.968 2.113 -0.289 -1.968 2.113 -0.073 -0.120 0.214 0.000
H16 -1.979 -1.559 1.745 -1.979 -1.559 1.745 0.043 0.038 -0.062 0.000
H17 -1.907 -0.623 -2.043 -1.907 -0.623 -2.043 -0.297 -1.853 2.895 0.000
H18 -2.882 -0.836 -0.574 -2.882 -0.836 -0.574 -1.892 0.536 1.413 0.000
H19 -2.226 -2.248 -1.426 -2.226 -2.248 -1.426 -0.496 -2.103 -0.288 0.000

Sum of the work: 1.212 eV. Energy above the relaxed shape: 1.639 eV

**O=C(CF)CC(=O)c1ccccc1**

atom x y z x0 y0 z0 Fx Fy Fz work
O1 3.423 1.499 1.153 3.485 1.499 1.153 1.794 0.309 1.554 0.056
C2 2.686 1.339 0.239 2.707 1.321 0.245 0.046 -0.021 -1.223 -0.003
C3 3.239 1.257 -1.179 3.226 1.235 -1.174 -1.971 -1.699 1.096 0.034
F4 2.195 1.369 -2.069 2.191 1.314 -2.087 -0.029 0.082 -0.432 0.002
C5 1.251 1.205 0.462 1.221 1.169 0.458 -1.109 -1.558 0.474 0.044
C6 0.818 -0.245 0.105 0.784 -0.246 0.114 -0.456 -0.488 0.030 0.008
O7 1.609 -1.147 -0.176 1.608 -1.083 -0.193 -0.709 1.616 0.375 0.049
C8 -0.676 -0.533 0.148 -0.667 -0.573 0.186 0.520 -3.367 0.036 0.070
C9 -1.034 -1.942 -0.148 -1.067 -1.872 -0.134 -3.446 2.890 0.899 0.164
C10 -2.459 -2.297 -0.065 -2.407 -2.222 -0.076 5.227 6.629 0.939 0.379
C11 -3.361 -1.296 0.246 -3.358 -1.278 0.304 -2.671 0.016 0.893 0.022
C12 -3.026 0.018 0.597 -2.966 0.016 0.626 2.079 -1.095 0.034 0.064
C13 -1.641 0.338 0.631 -1.622 0.369 0.566 -0.729 1.849 -0.615 0.042
H14 3.705 0.287 -1.294 3.730 0.279 -1.300 0.186 -0.099 -0.127 0.003
H15 3.895 2.039 -1.278 3.918 2.055 -1.354 1.640 1.779 -0.592 0.056
H16 0.683 1.887 -0.115 0.679 1.874 -0.174 -0.559 0.602 -0.947 0.025
H17 0.998 1.443 1.505 0.996 1.385 1.502 0.283 -0.372 -0.157 0.011
H18 -0.301 -2.639 -0.426 -0.312 -2.588 -0.425 0.828 -0.641 -0.290 -0.021
H19 -2.745 -3.174 -0.322 -2.714 -3.228 -0.326 -1.863 -5.686 -1.401 0.127
H20 -4.460 -1.599 0.345 -4.403 -1.552 0.350 1.614 0.524 -0.390 0.057
H21 -3.740 0.747 0.914 -3.703 0.749 0.922 -0.371 0.105 0.023 -0.007
H22 -1.353 1.400 0.884 -1.329 1.379 0.817 -0.305 -1.373 -0.178 0.017

Sum of the work: 1.199 eV. Energy above the relaxed shape: 1.177 eV

**C=C/C=C/C(=O)OCc1ccc([N+](=O)[O-])cc1**

atom x y z x0 y0 z0 Fx Fy Fz work
C1 -3.350 -3.203 3.483 -3.435 -3.180 3.460 -7.361 0.427 -1.996 0.341
C2 -2.130 -3.049 3.130 -2.166 -2.975 3.085 -0.833 2.699 -4.251 0.211
C3 -1.810 -2.381 1.864 -1.811 -2.478 1.772 -2.941 -2.140 -2.102 0.202
C4 -0.612 -2.304 1.321 -0.549 -2.262 1.375 4.207 0.077 4.386 0.253
C5 -0.255 -1.792 0.047 -0.272 -1.742 0.025 -1.623 3.233 -7.267 0.175
O6 -1.043 -1.455 -0.974 -1.097 -1.498 -0.822 2.196 -2.068 5.278 0.386
O7 1.071 -1.526 -0.209 1.054 -1.570 -0.155 -2.046 -1.957 5.641 0.213
C8 1.384 -0.983 -1.375 1.435 -1.017 -1.428 4.016 1.286 -3.095 0.163
C9 1.322 0.601 -1.448 1.322 0.481 -1.417 -0.271 -5.591 0.682 0.346
C10 2.414 1.128 -0.854 2.328 1.244 -0.823 -1.251 6.304 0.995 0.435
C11 2.292 2.728 -0.673 2.237 2.627 -0.778 -1.671 -8.146 -2.240 0.575
C12 1.201 3.209 -1.227 1.122 3.228 -1.342 -2.569 1.606 -1.642 0.211
N13 1.120 4.745 -1.251 1.014 4.693 -1.301 -4.655 -3.537 -1.214 0.369
O14 1.947 5.340 -0.630 1.925 5.312 -0.772 0.032 1.620 -0.312 -0.001
O15 -0.010 5.064 -1.818 0.020 5.202 -1.798 3.624 1.411 1.585 0.168
C16 0.066 2.475 -1.854 0.106 2.501 -1.941 0.336 0.287 -0.425 0.029
C17 0.071 1.105 -1.952 0.213 1.116 -1.973 1.816 0.568 0.021 0.132
H18 -3.830 -3.501 4.385 -3.680 -3.550 4.445 0.645 -0.502 0.783 0.084
H19 -4.344 -2.946 2.683 -4.253 -2.979 2.782 3.332 -0.596 2.039 0.262
H20 -1.393 -3.147 3.746 -1.357 -3.181 3.775 4.359 -0.997 3.707 0.149
H21 -2.666 -2.344 1.122 -2.613 -2.265 1.073 0.768 0.530 1.079 0.015
H22 0.279 -2.429 2.216 0.297 -2.448 2.020 -2.004 0.229 -3.130 0.287
H23 2.493 -1.386 -1.528 2.468 -1.327 -1.558 -2.115 1.215 -0.088 0.064
H24 0.762 -1.412 -2.094 0.815 -1.452 -2.208 -0.747 -0.451 -1.618 0.081
H25 3.232 0.677 -0.304 3.189 0.750 -0.392 -0.259 -0.499 -0.564 0.012
H26 3.054 3.181 -0.264 3.002 3.237 -0.325 3.474 2.770 1.993 -0.074
H27 -0.736 2.969 -2.387 -0.742 3.015 -2.364 0.220 0.643 0.551 0.020
H28 -0.678 0.402 -2.480 -0.573 0.520 -2.414 1.324 1.579 1.206 0.202

Sum of the work: 5.309 eV. Energy above the relaxed shape: 5.666 eV